# Proton affinities (computed, isolated molecules, 298.15 K, ±0.6 kcal/mol)

## Fc1ccc2cccc(S)c2c1

ion formed,atom,proton affinity (kcal/mol)
Fc1ccc2cccc([SH2+])c2c1,S,190.5

## O=C(O)c1cc2nnncc2cn1

ion formed,atom,proton affinity (kcal/mol)
O=C(O)c1cc2nnncc2c[nH+]1,N,207.2
O=C(O)c1cc2n[nH+]ncc2cn1,N,206.6
O=C(O)c1cc2nn[nH+]cc2cn1,N,205.5
O=C(O)c1cc2[nH+]nncc2cn1,N,201.2
OC(=[OH+])c1cc2nnncc2cn1,O,194.4